Calculated conformers (gas phase, atoms numbered as in the SMILES, hydrogens last, ±0.1 kcal/mol)

**COC(=O)[C@@H](CCc1ccccc1)C(=O)O**

| conformer | shape | ΔE (kcal/mol) |
| --- | --- | --- |
| 1 | C1-O2-C3-O4 1°; O2-C3-C5-C6 79°; C3-C5-C6-C7 -173°; C5-C6-C7-C8 56°; C6-C7-C8-C9 71° | 0.00 |
| 2 | C1-O2-C3-O4 0°; O2-C3-C5-C6 102°; C3-C5-C6-C7 -66°; C5-C6-C7-C8 -63°; C6-C7-C8-C9 112°; hydrogen bond O16-H···O4 1.80 Å | 0.14 |
| 3 | C1-O2-C3-O4 -4°; O2-C3-C5-C6 162°; C3-C5-C6-C7 -69°; C5-C6-C7-C8 177°; C6-C7-C8-C9 -80° | 0.38 |
| 4 | C1-O2-C3-O4 0°; O2-C3-C5-C6 59°; C3-C5-C6-C7 50°; C5-C6-C7-C8 57°; C6-C7-C8-C9 61°; hydrogen bond O16-H···O4 1.75 Å | 0.40 |
| 5 | C1-O2-C3-O4 1°; O2-C3-C5-C6 77°; C3-C5-C6-C7 -170°; C5-C6-C7-C8 -177°; C6-C7-C8-C9 81° | 0.54 |

**COC(=O)[C@@H](COC(F)(F)F)C(=O)O**

| conformer | shape | ΔE (kcal/mol) |
| --- | --- | --- |
| 1 | C1-O2-C3-O4 2°; O2-C3-C5-C6 51°; C3-C5-C6-O7 57°; C5-C6-O7-C8 -179°; C6-O7-C8-F9 61°; hydrogen bond O14-H···O4 1.72 Å | 0.00 |
| 2 | C1-O2-C3-O4 -1°; O2-C3-C5-C6 -173°; C3-C5-C6-O7 -176°; C5-C6-O7-C8 -176°; C6-O7-C8-F9 -60° | 0.39 |
| 3 | C1-O2-C3-O4 -1°; O2-C3-C5-C6 128°; C3-C5-C6-O7 -60°; C5-C6-O7-C8 -100°; C6-O7-C8-F9 56° | 0.69 |
| 4 | C1-O2-C3-O4 -3°; O2-C3-C5-C6 151°; C3-C5-C6-O7 -69°; C5-C6-O7-C8 170°; C6-O7-C8-F9 -63° | 1.07 |